# Tautomers (computed, isolated molecules, 298.15 K, ±2 kJ/mol)

tautomer A: tautomer B | ΔH (A to B) (kJ/mol) | ΔG (A to B) (kJ/mol)
COCNC(=O)NCOC(C)=O: COCN=C(O)NCOC(C)=O | 62.8 | 64.8
COCNC(=O)NCOC(C)=O: C=C(O)OCNC(O)=NCOC | 160.5 | 167.6
COCNC(=O)NCOC(C)=O: C=C(O)OCN=C(O)NCOC | 189.1 | 193.9
COCNC(=O)NCOC(C)=O: C=C(O)OCNC(=O)NCOC | 108.2 | 113.4
CS(=O)(=O)CNC(=O)NCC#N: CS(=O)(=O)CN=C(O)NCC#N | 41.1 | 46.0
CS(=O)(=O)CNC(=O)NCC#N: CS(=O)(=O)CNC(O)=NCC#N | 68.4 | 68.5
CS(=O)(=O)CNC(=O)NCC(=O)O: CS(=O)(=O)CNC(=O)NC=C(O)O | 82.1 | 88.1
CS(=O)(=O)CNC(=O)NCC(=O)O: CS(=O)(=O)CNC(O)=NC=C(O)O | 155.1 | 155.0
CS(=O)(=O)CNC(=O)NCC(=O)O: CS(=O)(=O)CNC(O)=NCC(=O)O | 75.5 | 78.9
CS(=O)(=O)CNC(=O)NCC(=O)O: CS(=O)(=O)CN=C(O)NC=C(O)O | 127.1 | 134.5
CS(=O)(=O)CNC(=O)NCC(N)=O: CS(=O)(=O)CNC(O)=NC=C(N)O | 154.6 | 157.0
CS(=O)(=O)CNC(=O)NCC(N)=O: CS(=O)(=O)CN=C(O)NCC(=N)O | 101.6 | 103.9
CS(=O)(=O)CNC(=O)NCC(N)=O: CS(=O)(=O)CNC(=O)NCC(=N)O | 55.6 | 60.1
CS(=O)(=O)CNC(=O)NCC(N)=O: CS(=O)(=O)CNC(O)=NCC(N)=O | 53.3 | 55.8
CS(=O)(=O)CNC(=O)NCCO: CS(=O)(=O)CNC(O)=NCCO | 74.5 | 75.1
CS(=O)(=O)CNC(=O)NCCO: CS(=O)(=O)CN=C(O)NCCO | 51.3 | 50.0
CS(=O)(=O)CNC(=O)NCCl: CS(=O)(=O)CNC(O)=NCCl | 62.0 | 63.1
CS(=O)(=O)CNC(=O)NCCl: CS(=O)(=O)CN=C(O)NCCl | 45.3 | 49.3
CS(=O)(=O)CNC(=O)NCN: CS(=O)(=O)CN=C(O)NCN | 50.2 | 49.4
CS(=O)(=O)CNC(=O)NCN: CS(=O)(=O)CNC(O)=NCN | 56.9 | 57.1
CS(=O)(=O)CNC(=O)NCO: CS(=O)(=O)CN=C(O)NCO | 59.1 | 63.4
CS(=O)(=O)CNC(=O)NCO: CS(=O)(=O)CNC(O)=NCO | 67.7 | 68.4